Bonds broken and formed (computed, gas phase, 298.15 K, bond dissociation enthalpies in kJ/mol, from a machine-learned potential, ±2 kJ/mol):

C=C(C)CN=C(CCCl)OC + methane, C -> ethane, CC + C=CCN=C(CCCl)OC; broken C-C in C=C(C)CN=C(CCCl)OC 418.7, C-H in methane, C 438.0; formed C-C in ethane, CC 376.5, C-H in C=CCN=C(CCCl)OC 453.1; ΔH 856.7 - 829.6 = 27.1 kJ/mol

CC(=O)c1ccnc(C(N)=O)n1 + hydrogen, [H][H] -> ammonia, N + CC(=O)c1ccnc(C=O)n1; broken N-C in CC(=O)c1ccnc(C(N)=O)n1 430.4, H-H in hydrogen, [H][H] 435.4; formed N-H in ammonia, N 448.6, C-H in CC(=O)c1ccnc(C=O)n1 384.7; ΔH 865.8 - 833.3 = 32.5 kJ/mol